# Conformers, calculated (isolated molecules, atoms numbered as in the SMILES, hydrogens last, machine-learned potential, ±0.4 kJ/mol)

## N[C@@H]1C[C@H]1/C=C/c1ccc(Cl)cc1

conformer: shape, ΔE (kJ/mol)
1: H14-N1-C2-C3 -84°; C3-C4-C5-C6 -147°; C5-C6-C7-C8 -11°, 0.0
2: H14-N1-C2-C3 159°; C3-C4-C5-C6 -15°; C5-C6-C7-C8 -12°, 4.1
3: H14-N1-C2-C3 -75°; C3-C4-C5-C6 -18°; C5-C6-C7-C8 -15°, 12.6
4: H14-N1-C2-C3 -71°; C3-C4-C5-C6 95°; C5-C6-C7-C8 -173°, 14.4

## N[C@@H]1C[C@H]1/C=C\c1ccc(Cl)cc1

1: H14-N1-C2-C3 162°; C3-C4-C5-C6 122°; C5-C6-C7-C8 -146°, 0.0
2: H14-N1-C2-C3 -84°; C3-C4-C5-C6 -49°; C5-C6-C7-C8 -31°, 3.0
3: H14-N1-C2-C3 -81°; C3-C4-C5-C6 -175°; C5-C6-C7-C8 147°, 4.4

## C#C/N=C/C=C\CC

1: N3-C4-C5-C6 179°; C5-C6-C7-C8 -112°, 0.0
2: N3-C4-C5-C6 15°; C5-C6-C7-C8 -92°, 8.8
3: N3-C4-C5-C6 2°; C5-C6-C7-C8 177°, 9.9
4: N3-C4-C5-C6 180°; C5-C6-C7-C8 0°, 11.9

## C#C/N=C\C=C/CC

1: N3-C4-C5-C6 179°; C5-C6-C7-C8 -114°, 0.0
2: N3-C4-C5-C6 -180°; C5-C6-C7-C8 0°, 12.1
3: N3-C4-C5-C6 51°; C5-C6-C7-C8 132°, 14.7
4: N3-C4-C5-C6 55°; C5-C6-C7-C8 -130°, 15.8

## C#C/N=C\C=C\CC

1: N3-C4-C5-C6 -180°; C5-C6-C7-C8 0°, 0.0
2: N3-C4-C5-C6 -180°; C5-C6-C7-C8 118°, 0.8
3: N3-C4-C5-C6 3°; C5-C6-C7-C8 119°, 14.8
4: N3-C4-C5-C6 -1°; C5-C6-C7-C8 0°, 15.3

## OCc1cc2cccc(C3CC3)c2[nH]1

1: H15-O1-C2-C3 -58°; O1-C2-C3-C4 129°; C8-C9-C10-C11 -41°, 0.0
2: H15-O1-C2-C3 171°; O1-C2-C3-C4 144°; C8-C9-C10-C11 42°, 5.4
3: H15-O1-C2-C3 -59°; O1-C2-C3-C4 128°; C8-C9-C10-C11 -144°, 7.1
4: H15-O1-C2-C3 -180°; O1-C2-C3-C4 -179°; C8-C9-C10-C11 115°, 7.9
5: H15-O1-C2-C3 -49°; O1-C2-C3-C4 -23°; C8-C9-C10-C11 108°, 9.3